# Proton affinities, computed (isolated molecules, 298.15 K, ±2 kJ/mol)

## CC(C)n1nnnc1F

ion formed: atom | proton affinity (kJ/mol)
CC(C)n1n[nH+]nc1F: N | 860.4
CC(C)n1nn[nH+]c1F: N | 853.3
CC(C)n1[nH+]nnc1F: N | 802.7

## CS(=O)C(O)C(O)C=O

CS(=[OH+])C(O)C(O)C=O: O | 865.9